Electron affinities of radicals, computed (gas phase, 298.15 K, machine-learned potential, ±2 kJ/mol):

radical                    anion                       electron affinity (kJ/mol)
[CH2]C(=O)NCC(N)(C#N)CC#N  [CH2-]C(=O)NCC(N)(C#N)CC#N  231.1
CC(=O)NCC(N)(C#N)[CH]C#N   CC(=O)NCC(N)(C#N)[CH-]C#N   240.6
CC(=O)NCC([NH])(C#N)CC#N   CC(=O)NCC([NH-])(C#N)CC#N   266.0
CC(=O)[N]CC(N)(C#N)CC#N    CC(=O)[N-]CC(N)(C#N)CC#N    356.1